Electron affinities of radicals, computed (gas phase, 298.15 K, machine-learned potential, ±2 kJ/mol):

radical,anion,electron affinity (kJ/mol)
CS[CH]C(=O)OCCl,CS[CH-]C(=O)OCCl,210.0
Nc1n[nH]c(Oc2cnc(C[CH]C=O)cc2O)n1,Nc1n[nH]c(Oc2cnc(C[CH-]C=O)cc2O)n1,218.2
CC(=O)[CH]O[SiH2]C(N)=O,CC(=O)[CH-]O[SiH2]C(N)=O,223.6
[CH2]C(=O)OC=CCSC,[CH2-]C(=O)OC=CCSC,225.1
[NH]c1n[nH]c(Oc2cnc(CCC=O)cc2O)n1,[NH-]c1n[nH]c(Oc2cnc(CCC=O)cc2O)n1,234.2
[CH2]S(=O)(=O)c1c(C)cccc1C#N,[CH2-]S(=O)(=O)c1c(C)cccc1C#N,266.2
CC(C)(C)CC(O)(C#N)[CH]C(=O)O,CC(C)(C)CC(O)(C#N)[CH-]C(=O)O,282.1
CC(=O)CO[SiH2]C([NH])=O,CC(=O)CO[SiH2]C([NH-])=O,300.6
NC1=N[N]C(Oc2cnc(CCC=O)cc2O)=N1,Nc1n[n-]c(Oc2cnc(CCC=O)cc2O)n1,316.5
Nc1n[nH]c(Oc2cnc(CCC=O)cc2[O])n1,Nc1n[nH]c(Oc2cnc(CCC=O)cc2[O-])n1,361.6
C=Cc1cccnc1P([O])(=O)O,C=Cc1cccnc1P(=O)([O-])O,411.9
CC(C)(C)CC(O)(C#N)CC([O])=O,CC(C)(C)CC(O)(C#N)CC(=O)[O-],434.5